Acidities, calculated (isolated molecules, 298.15 K, ±0.5 kcal/mol):

NCc1ccc(CO)nn1:

| ion formed | atom | deprotonation enthalpy (kcal/mol) |
| --- | --- | --- |
| NCc1ccc(C[O-])nn1 | O | 365.8 |
| [NH-]Cc1ccc(CO)nn1 | N | 379.6 |

NCc1ccc(Cc2ccccc2)nn1:

| ion formed | atom | deprotonation enthalpy (kcal/mol) |
| --- | --- | --- |
| [NH-]Cc1ccc(Cc2ccccc2)nn1 | N | 382.7 |

NCc1ccc(Cl)nn1:

| ion formed | atom | deprotonation enthalpy (kcal/mol) |
| --- | --- | --- |
| [NH-]Cc1ccc(Cl)nn1 | N | 378.6 |